# Bond lengths and angles of N#Cc1ccc2cccc(CN)c2c1, computed (isolated molecules, atoms numbered as in the SMILES, hydrogens last)

bond: length (Å)
- N1#C2: 1.158
- C2-C3: 1.435
- C3:C4: 1.417
- C4:C5: 1.367
- C5:C6: 1.418
- C6:C7: 1.417
- C7:C8: 1.368
- C8:C9: 1.413
- C9:C10: 1.373
- C10-C11: 1.505
- C11-N12: 1.464
- C10:C13: 1.428
- C13:C14: 1.415
- C14:C3: 1.377
- C13:C6: 1.420
- C4-H15: 1.080
- C5-H16: 1.082
- C7-H17: 1.082
- C8-H18: 1.081
- C9-H19: 1.082
- C11-H20: 1.092
- C11-H21: 1.094
- N12-H22: 1.012
- N12-H23: 1.011
- C14-H24: 1.079

angle: value (degrees)
- N1-C2-C3: 179.2
- C2-C3-C4: 119.2
- C2-C3-C14: 119.8
- C4-C3-C14: 121.0
- C3-C4-C5: 119.4
- C4-C5-C6: 121.0
- C5-C6-C7: 121.0
- C5-C6-C13: 119.5
- C7-C6-C13: 119.5
- C6-C7-C8: 120.3
- C7-C8-C9: 120.1
- C8-C9-C10: 121.6
- C9-C10-C11: 119.9
- C9-C10-C13: 119.0